## Effects of one substituent, calculated (gas phase, 298.15 K, ±0.5 kcal/mol)

### Bond dissociation enthalpy

| substituent | molecule | product | bond dissociation enthalpy (kcal/mol) |
| --- | --- | --- | --- |
| mercapto | CC(=O)ON1CCN(S)CC1 | CC(=O)ON1[CH]CN(S)CC1 + [H] | 94.7 |
| methyl | CC(=O)ON1CCN(C)CC1 | CC(=O)ON1[CH]CN(C)CC1 + [H] | 95.7 |
| trifluoromethyl | CC(=O)ON1CCN(C(F)(F)F)CC1 | CC(=O)ON1[CH]CN(C(F)(F)F)CC1 + [H] | 95.9 |
| methoxy | CON1CCN(OC(C)=O)CC1 | CON1C[CH]N(OC(C)=O)CC1 + [H] | 96.1 |
| hydroxymethyl | CC(=O)ON1CCN(CO)CC1 | CC(=O)ON1[CH]CN(CO)CC1 + [H] | 96.4 |
| benzyl | CC(=O)ON1CCN(Cc2ccccc2)CC1 | CC(=O)ON1[CH]CN(Cc2ccccc2)CC1 + [H] | 96.5 |
| methoxycarbonyl | COC(=O)N1CCN(OC(C)=O)CC1 | COC(=O)N1C[CH]N(OC(C)=O)CC1 + [H] | 96.7 |
| acetyl | CC(=O)ON1CCN(C(C)=O)CC1 | CC(=O)ON1[CH]CN(C(C)=O)CC1 + [H] | 96.8 |
| formyl | CC(=O)ON1CCN(C=O)CC1 | CC(=O)ON1[CH]CN(C=O)CC1 + [H] | 96.8 |
| methylsulfonyl | CC(=O)ON1CCN(S(C)(=O)=O)CC1 | CC(=O)ON1[CH]CN(S(C)(=O)=O)CC1 + [H] | 96.9 |
| amino | CC(=O)ON1CCN(N)CC1 | CC(=O)ON1[CH]CN(N)CC1 + [H] | 97.1 |
| cyano | CC(=O)ON1CCN(C#N)CC1 | CC(=O)ON1[CH]CN(C#N)CC1 + [H] | 97.6 |

### Deprotonation enthalpy

| substituent | molecule | product | deprotonation enthalpy (kcal/mol) |
| --- | --- | --- | --- |
| methylsulfonyl | COc1cc(S(C)(=O)=O)[nH]n1 | COc1cc(S(C)(=O)=O)[n-]n1 | 334.4 |
| formyl | COc1cc(C=O)[nH]n1 | COc1cc(C=O)[n-]n1 | 339.1 |
| carbamoyl | COc1cc(C(N)=O)[nH]n1 | COc1cc(C(N)=O)[n-]n1 | 340.5 |
| fluoro | COc1cc(F)[nH]n1 | COc1cc(F)[n-]n1 | 343.8 |
| hydroxymethyl | COc1cc(CO)[nH]n1 | COc1cc(CO)[n-]n1 | 345.8 |
| methylthio | COc1cc(SC)[nH]n1 | COc1cc(SC)[n-]n1 | 346.6 |
| mercapto | COc1cc(S)[nH]n1 | COc1cc(S)[n-]n1 | 347.0 |
| 4-methoxyphenyl | COc1ccc(-c2cc(OC)n[nH]2)cc1 | COc1ccc(-c2cc(OC)n[n-]2)cc1 | 347.5 |
| propargyl | C#CCc1cc(OC)n[nH]1 | C#CCc1cc(OC)n[n-]1 | 350.4 |
| aminomethyl | COc1cc(CN)[nH]n1 | COc1cc(CN)[n-]n1 | 351.5 |
| H | COc1cc[nH]n1 | COc1cc[n-]n1 | 353.9 |